Conformers (computed, gas phase, atoms numbered as in the SMILES, hydrogens last, machine-learned potential, ±0.1 kcal/mol)

**C=CC[C@H](N)C(=O)NCc1ccc(OC)cc1**

conformer: shape, energy above the lowest (kcal/mol)
1: C1-C2-C3-C4 -110°; C2-C3-C4-N5 62°; C3-C4-N5-H24 82°; C3-C4-C6-O7 -44°; C4-C6-N8-C9 175°, 0.00
2: C1-C2-C3-C4 114°; C2-C3-C4-N5 -65°; C3-C4-N5-H24 40°; C3-C4-C6-O7 -76°; C4-C6-N8-C9 179°; hydrogen bond N8-H···N5 2.16 Å, 0.00
3: C1-C2-C3-C4 -108°; C2-C3-C4-N5 -67°; C3-C4-N5-H24 164°; C3-C4-C6-O7 -77°; C4-C6-N8-C9 179°, 1.90
4: C1-C2-C3-C4 -13°; C2-C3-C4-N5 -67°; C3-C4-N5-H24 70°; C3-C4-C6-O7 -35°; C4-C6-N8-C9 -179°; hydrogen bond N8-H···N5 2.13 Å, 2.08

**C=CC[C@H](N)C(=O)NCc1ccc([N+](=O)[O-])cc1**

1: C1-C2-C3-C4 -108°; C2-C3-C4-N5 61°; C3-C4-N5-H25 -34°; C3-C4-C6-O7 -42°; C4-C6-N8-C9 -177°; hydrogen bond N8-H···N5 2.11 Å, 0.00
2: C1-C2-C3-C4 -110°; C2-C3-C4-N5 61°; C3-C4-N5-H25 -33°; C3-C4-C6-O7 -42°; C4-C6-N8-C9 -176°; hydrogen bond N8-H···N5 2.12 Å, 0.03
3: C1-C2-C3-C4 -108°; C2-C3-C4-N5 61°; C3-C4-N5-H25 -35°; C3-C4-C6-O7 -42°; C4-C6-N8-C9 176°, 0.18
4: C1-C2-C3-C4 114°; C2-C3-C4-N5 -64°; C3-C4-N5-H25 -43°; C3-C4-C6-O7 -38°; C4-C6-N8-C9 175°, 1.15
5: C1-C2-C3-C4 12°; C2-C3-C4-N5 58°; C3-C4-N5-H25 -31°; C3-C4-C6-O7 -38°; C4-C6-N8-C9 -177°; hydrogen bond N8-H···N5 2.13 Å, 1.52

**C=CCCNC(=O)[C@H](N)C(C)(C)C**

1: C1-C2-C3-C4 -116°; C2-C3-C4-N5 -63°; C3-C4-N5-C6 -84°; C4-N5-C6-O7 -3°; N5-C6-C8-N9 20°, 0.00
2: C1-C2-C3-C4 -112°; C2-C3-C4-N5 63°; C3-C4-N5-C6 112°; C4-N5-C6-O7 8°; N5-C6-C8-N9 -134°, 0.31
3: C1-C2-C3-C4 7°; C2-C3-C4-N5 66°; C3-C4-N5-C6 164°; C4-N5-C6-O7 -5°; N5-C6-C8-N9 21°, 0.73
4: C1-C2-C3-C4 113°; C2-C3-C4-N5 178°; C3-C4-N5-C6 78°; C4-N5-C6-O7 7°; N5-C6-C8-N9 -136°, 1.39

**C=CCCNC(=O)[C@H](N)CC(C)=O**

1: C1-C2-C3-C4 -115°; C2-C3-C4-N5 61°; C3-C4-N5-C6 159°; C4-N5-C6-O7 -4°; N5-C6-C8-N9 -25°; hydrogen bond N9-H···O13 2.21 Å, 0.00
2: C1-C2-C3-C4 -121°; C2-C3-C4-N5 59°; C3-C4-N5-C6 70°; C4-N5-C6-O7 8°; N5-C6-C8-N9 -158°; hydrogen bond N5-H···O13 2.05 Å, 0.14
3: C1-C2-C3-C4 -116°; C2-C3-C4-N5 -175°; C3-C4-N5-C6 82°; C4-N5-C6-O7 -1°; N5-C6-C8-N9 -24°; hydrogen bond N9-H···O13 2.22 Å, 0.15
4: C1-C2-C3-C4 -9°; C2-C3-C4-N5 -68°; C3-C4-N5-C6 122°; C4-N5-C6-O7 1°; N5-C6-C8-N9 -24°; hydrogen bond N5-H···N9 2.15 Å; hydrogen bond N9-H···O13 2.21 Å, 0.34
5: C1-C2-C3-C4 0°; C2-C3-C4-N5 -180°; C3-C4-N5-C6 82°; C4-N5-C6-O7 -1°; N5-C6-C8-N9 -24°; hydrogen bond N9-H···O13 2.21 Å, 0.79

**C=CCCNC(=O)[C@H](N)[S@](C)=O**

1: C1-C2-C3-C4 117°; C2-C3-C4-N5 -61°; C3-C4-N5-C6 -77°; C4-N5-C6-O7 0°; N5-C6-C8-N9 171°; hydrogen bond N5-H···O12 1.95 Å; hydrogen bond N9-H···O7 2.10 Å, 0.00
2: C1-C2-C3-C4 119°; C2-C3-C4-N5 61°; C3-C4-N5-C6 81°; C4-N5-C6-O7 6°; N5-C6-C8-N9 -167°; hydrogen bond N5-H···O12 2.17 Å, 1.23
3: C1-C2-C3-C4 -117°; C2-C3-C4-N5 58°; C3-C4-N5-C6 -97°; C4-N5-C6-O7 -9°; N5-C6-C8-N9 -25°, 1.67
4: C1-C2-C3-C4 -120°; C2-C3-C4-N5 60°; C3-C4-N5-C6 -163°; C4-N5-C6-O7 -1°; N5-C6-C8-N9 -18°, 2.43
5: C1-C2-C3-C4 113°; C2-C3-C4-N5 178°; C3-C4-N5-C6 81°; C4-N5-C6-O7 3°; N5-C6-C8-N9 -17°, 2.48